Computed heats of reaction (isolated molecules, 298.15 K, machine-learned potential, ±2 kJ/mol)

reaction: type; heat of reaction (kJ/mol); ΔG (kJ/mol)
- COCC(C)=NO + ClCl -> COCC(CCl)=NO + Cl: chlorination of a saturated carbon; -106.1; -102.9
- COCC(C)=NO + C -> CC=NO + CCOC: exchange of groups with methane; 24.2; 17.6
- COCC(C)=NO + C -> CC(C)=NO + COC: exchange of groups with methane; 16.6; 10.9
- COCC(C)=NO + ClCl -> CC(COCCl)=NO + Cl: chlorination of a saturated carbon; -133.5; -130.0
- COCC(C)=NO + [H][H] -> COCC(C)NO: hydrogenation of the C=N bond; -56.5; -17.9
- COCC(CCF)=NO + [H][H] -> COCC(CCF)NO: hydrogenation of the C=N bond; -54.8; -18.5
- COCC(CCF)=NO + ClCl -> COC(Cl)C(CCF)=NO + Cl: chlorination of a saturated carbon; -136.1; -132.9
- COCC(CCF)=NO + C -> CCF + COCC(C)=NO: exchange of groups with methane; 6.8; -4.4
- COCC(CCF)=NO + ClCl -> ON=C(CCF)COCCl + Cl: chlorination of a saturated carbon; -132.2; -128.7
- COCC(CCF)=NO + C -> CCC(COC)=NO + CF: exchange of groups with methane; 25.5; 19.7
- COCCC(=NO)SC + ClCl -> COC(Cl)CC(=NO)SC + Cl: chlorination of a saturated carbon; -143.9; -139.6
- COCCC(=NO)SC + C -> CCOC + CSC(C)=NO: exchange of groups with methane; 6.8; -2.8
- COCCC(=NO)SC + [H][H] -> COCCC(NO)SC: hydrogenation of the C=N bond; -50.5; -12.9
- COCCC(=NO)SC + ClCl -> COCC(Cl)C(=NO)SC + Cl: chlorination of a saturated carbon; -104.3; -100.7
- COCCC(=NO)SC + OO -> COCCC(=NO)S(C)=O + O: oxidation of the sulfur atom with hydrogen peroxide; -200.0; -190.5
- COCCC(=NO)SC + C -> CCC(=NO)SC + COC: exchange of groups with methane; 21.7; 15.6
- CSCC(Br)=NO + C -> CC(Br)=NO + CSC: exchange of groups with methane; 9.7; 2.1
- CSCC(Br)=NO + Cl -> CSCC(Cl)=NO + Br: exchange of bromine for chlorine; 5.7; 5.3
- CSCC(Br)=NO + ClCl -> CSC(Cl)C(Br)=NO + Cl: chlorination of a saturated carbon; -104.1; -101.3
- CSCC(Br)=NO + OO -> CS(=O)CC(Br)=NO + O: oxidation of the sulfur atom with hydrogen peroxide; -211.6; -205.3
- CSCC(Br)=NO + C -> CCSC + ON=CBr: exchange of groups with methane; 33.7; 24.3
- CSCC(Br)=NO + [H][H] -> CSCC(Br)NO: hydrogenation of the C=N bond; -68.9; -31.8
- CSCC(Br)=NO + ClCl -> ON=C(Br)CSCCl + Cl: chlorination of a saturated carbon; -114.6; -110.4
- CSCC(O)=NO + C -> CCSC + OC=NO: exchange of groups with methane; 34.9; 26.7
- CSCC(O)=NO + [H][H] -> CSCC(O)NO: hydrogenation of the C=N bond; -33.4; 3.9
- CSCC(O)=NO + ClCl -> ON=C(O)CSCCl + Cl: chlorination of a saturated carbon; -115.7; -111.7
- CSCC(O)=NO + OO -> CS(=O)CC(O)=NO + O: oxidation of the sulfur atom with hydrogen peroxide; -218.5; -207.6
- CSCC(O)=NO + C -> CC(O)=NO + CSC: exchange of groups with methane; 6.7; 0.0
- CSCC(O)=NO + ClCl -> CSC(Cl)C(O)=NO + Cl: chlorination of a saturated carbon; -105.5; -101.9
- CSCC=NO + [H][H] -> CSCCNO: hydrogenation of the C=N bond; -59.7; -22.9
- CSCC=NO + ClCl -> ON=CCSCCl + Cl: chlorination of a saturated carbon; -114.7; -110.9
- CSCC=NO + OO -> CS(=O)CC=NO + O: oxidation of the sulfur atom with hydrogen peroxide; -215.6; -207.5
- CSCC=NO + C -> CC=NO + CSC: exchange of groups with methane; 13.4; 7.1
- CSCC=NO + C -> C=NO + CCSC: exchange of groups with methane; 31.4; 24.2
- CSCC=NO + ClCl -> CSC(Cl)C=NO + Cl: chlorination of a saturated carbon; -109.9; -107.6
- N#CCC(C=O)=NO + [H][H] -> N#CCC(CO)=NO: hydrogenation of the C=O bond; -70.1; -34.8
- N#CCC(C=O)=NO + NO -> N#CCC(C=NO)=NO + O: oxime formation; -61.1; -54.6
- N#CCC(C=O)=NO + [H][H] -> N#CCC(C=O)NO: hydrogenation of the C=N bond; -60.3; -25.6
- N#CCC(C=O)=NO + CN -> CN=CC(CC#N)=NO + O: imine formation with methylamine; -33.2; -27.4
- N#CCC(C=O)=NO + ClCl -> N#CC(Cl)C(C=O)=NO + Cl: chlorination of a saturated carbon; -81.9; -79.0
- N#CCC(C=O)=NO + C -> CC=O + N#CCC=NO: exchange of groups with methane; 21.8; 10.9
- N#CCC(C=O)=NO + C -> C#N + CCC(C=O)=NO: exchange of groups with methane; 23.9; 21.8
- N#CCC(C=O)=NO + C#N -> N#CCC(=NO)C(O)C#N: addition of hydrogen cyanide to the carbonyl group; -39.8; 5.3
- N#CCCC=NO + O -> NC(=O)CCC=NO: addition of water to the C≡N bond; -73.7; -27.1
- N#CCCC=NO + ClCl -> N#CCC(Cl)C=NO + Cl: chlorination of a saturated carbon; -110.1; -107.1
- N#CCCC=NO + C -> C#N + CCCC=NO: exchange of groups with methane; 40.3; 38.0
- N#CCCC=NO + C -> CC=NO + CCC#N: exchange of groups with methane; 7.6; -0.5
- N#CCCC=NO + [H][H] -> N#CCCCNO: hydrogenation of the C=N bond; -65.7; -25.0
- N#CCCC=NO + ClCl -> N#CC(Cl)CC=NO + Cl: chlorination of a saturated carbon; -96.4; -93.1
- NC(=O)CC=NO + O -> N + O=C(O)CC=NO: hydrolysis of the C(=O)-N bond; 7.5; 4.8
- NC(=O)CC=NO + [H][H] -> NC(=O)CCNO: hydrogenation of the C=N bond; -62.9; -29.0
- NC(=O)CC=NO + C -> CCC=NO + NC=O: exchange of groups with methane; 37.9; 25.4
- NC(=O)CC=NO + ClCl -> NC(=O)C(Cl)C=NO + Cl: chlorination of a saturated carbon; -103.9; -103.9
- NC(=O)CC=NO + C -> CC(N)=O + CC=NO: exchange of groups with methane; 11.2; -4.7
- NCC(F)=NO + C -> CCN + ON=CF: exchange of groups with methane; 36.2; 28.6
- NCC(F)=NO + C -> CC(F)=NO + CN: exchange of groups with methane; 13.2; 5.6
- NCC(F)=NO + [H][H] -> NCC(F)NO: hydrogenation of the C=N bond; -77.3; -39.4
- NCC(F)=NO + ClCl -> NC(Cl)C(F)=NO + Cl: chlorination of a saturated carbon; -128.6; -125.6
- NCC(O)=NO + ClCl -> NC(Cl)C(O)=NO + Cl: chlorination of a saturated carbon; -131.9; -128.7
- NCC(O)=NO + [H][H] -> NCC(O)NO: hydrogenation of the C=N bond; -38.2; 0.4
- NCC(O)=NO + C -> CC(O)=NO + CN: exchange of groups with methane; 14.2; 6.4
- NCC(O)=NO + C -> CCN + OC=NO: exchange of groups with methane; 36.4; 28.8
- NCCC=NO + C -> CC=NO + CCN: exchange of groups with methane; 11.6; 2.2
- NCCC=NO + ClCl -> NCC(Cl)C=NO + Cl: chlorination of a saturated carbon; -123.4; -122.5
- NCCC=NO + C -> CCC=NO + CN: exchange of groups with methane; 21.4; 11.6
- NCCC=NO + ClCl -> NC(Cl)CC=NO + Cl: chlorination of a saturated carbon; -145.9; -143.7
- NCCC=NO + [H][H] -> NCCCNO: hydrogenation of the C=N bond; -59.3; -22.8